Calculated positions (Å) and forces (eV/Å, ±0.009), a distorted molecule. Atoms in the order of the SMILES, hydrogens last

COc1ccc(CC(=O)Br)cc1

Energy above the relaxed shape: 0.31 eV

atom  x (Å)  y (Å)  z (Å)  Fx (eV/Å)  Fy (eV/Å)  Fz (eV/Å)
C1    3.17   1.85   -0.52  0.57       -0.47      -2.03
O2    2.81   0.47   -0.59  -0.17      0.85       0.37
C3    1.49   0.21   -0.42  -0.02      -0.07      -0.16
C4    1.16   -1.14  -0.45  1.58       -1.34      -0.25
C5    -0.13  -1.56  -0.29  0.16       -0.55      0.24
C6    -1.13  -0.64  -0.10  -1.71      0.60       -0.36
C7    -2.59  -1.09  0.07   -0.17      0.92       -0.68
C8    -3.00  -0.88  1.50   -1.42      1.91       1.54
O9    -3.70  0.01   1.95   1.58       -2.10      -1.08
Br10  -2.17  -2.20  2.75   -0.23      0.32       -0.39
C11   -0.84  0.71   -0.14  0.20       -0.06      0.52
C12   0.47   1.16   -0.25  0.12       -1.84      -0.22
H13   4.26   1.89   -0.68  -0.56      -0.01      0.24
H14   2.68   2.41   -1.34  0.23       -0.24      0.19
H15   2.88   2.33   0.38   -0.21      0.26       1.32
H16   1.99   -1.90  -0.60  -1.12      1.17       0.21
H17   -0.39  -2.61  -0.26  0.14       -0.13      -0.11
H18   -3.30  -0.47  -0.57  1.00       -0.83      0.84
H19   -2.67  -2.14  -0.16  -0.13      -0.18      -0.14
H20   -1.63  1.43   0.03   -0.16      0.17       -0.07
H21   0.68   2.18   -0.23  0.31       1.61       0.02

Bond to hydrogen, length, relaxed length, force on H away from its neighbour:
C1–H13 1.10 1.08 -0.59
C1–H14 1.11 1.09 -0.36
C1–H15 1.06 1.09 1.30
C4–H16 1.14 1.08 -1.63
C5–H17 1.08 1.09 0.09
C7–H18 1.14 1.09 -1.55
C7–H19 1.08 1.09 0.21
C11–H20 1.08 1.08 0.22
C12–H21 1.04 1.07 1.64